**Geometry of C=C[C@@H]1[C@@H]2CCNC[C@H]2C[C@@H]1[C@@H](O)Br, C11H18BrNO, calculated (isolated molecules, Å, at the energy minimum)**

32
C=C[C@@H]1[C@@H]2CCNC[C@H]2C[C@@H]1[C@@H](O)Br C11H18BrNO
H 2.3608 -2.5855 -0.6057
Br -3.9978 0.3782 1.4019
H -2.1838 -0.8210 -0.5867
H 1.1399 1.0911 -0.5481
H -1.2207 -0.9676 1.5554
O -3.4935 1.3390 -1.1593
H -0.8607 1.6377 -1.6360
H -4.1758 1.9894 -0.9767
H 0.1347 1.7796 1.2283
C 0.6609 0.2099 -0.9821
C -1.6903 0.1055 -0.2879
C -0.6537 1.0885 3.0282
C -0.7559 -0.2273 0.9032
N 2.8863 -0.6311 -1.2787
C 2.7291 -1.6230 -0.2168
C -0.3857 0.9685 1.7283
C -0.7561 0.5701 -1.4440
C 1.7436 -1.1243 0.8382
H 1.8519 0.3644 -2.7869
C 0.4396 -0.8059 0.1348
H 0.0817 -1.7310 -0.3391
H -0.3602 1.9675 3.5844
H -1.1797 0.3100 3.5649
H 3.7078 -1.7997 0.2280
H -2.4089 2.0141 0.4648
H 1.2033 -1.2519 -2.4530
H 3.5973 -0.9371 -1.9281
C 1.6414 -0.3515 -1.9915
H 1.6075 -1.8865 1.6079
C -2.7806 1.1014 0.0016
H 2.1430 -0.2287 1.3179
H -1.0255 0.0572 -2.3672

Rotational constants (GHz): 1.092, 0.273, 0.238